Reaction enthalpies from bond strengths (computed, isolated molecules, 298.15 K, bond dissociation enthalpies in kcal/mol, machine-learned potential, ±0.6 kcal/mol)

CS(=O)(=O)c1cnc(CCO)cn1 + methane (C) -> 1-propanol (CCCO) + CS(=O)(=O)c1cnccn1: ΔH 9.7 kcal/mol
  broken: C-C in CS(=O)(=O)c1cnc(CCO)cn1 102.8, C-H in methane (C) 104.7
  formed: C-C in 1-propanol (CCCO) 89.7, C-H in CS(=O)(=O)c1cnccn1 108.1